## Conformers, calculated (gas phase, atoms numbered as in the SMILES, hydrogens last, ±0.1 kcal/mol)

### CC(=O)N[C@@H]1CCC[C@@H](N)O1

conformer  shape                                                                                           ΔE (kcal/mol)
1          C1-C2-N4-C5 -176°; C2-N4-C5-C6 -86°; C8-C9-N10-H24 55°; N4 on C5 equatorial; N10 on C9 axial    0.00
2          C1-C2-N4-C5 -167°; C2-N4-C5-C6 -76°; C8-C9-N10-H24 61°; N4 on C5 axial; N10 on C9 equatorial    0.17
3          C1-C2-N4-C5 17°; C2-N4-C5-C6 -165°; C8-C9-N10-H24 -49°; N4 on C5 equatorial; N10 on C9 axial    1.02
4          C1-C2-N4-C5 -177°; C2-N4-C5-C6 -84°; C8-C9-N10-H24 -170°; N4 on C5 equatorial; N10 on C9 axial  1.29
5          C1-C2-N4-C5 167°; C2-N4-C5-C6 57°; C8-C9-N10-H24 55°; N4 on C5 equatorial; N10 on C9 axial      3.25

### CC(=O)N[C@@H]1CCC[C@H](N)O1

conformer  shape                                                                                                ΔE (kcal/mol)
1          C1-C2-N4-C5 -177°; C2-N4-C5-C6 -82°; C8-C9-N10-H24 -60°; N4 on C5 equatorial; N10 on C9 equatorial   0.00
2          C1-C2-N4-C5 -178°; C2-N4-C5-C6 -81°; C8-C9-N10-H24 -178°; N4 on C5 equatorial; N10 on C9 equatorial  0.05
3          C1-C2-N4-C5 18°; C2-N4-C5-C6 -168°; C8-C9-N10-H24 -178°; N4 on C5 equatorial; N10 on C9 equatorial   0.36
4          C1-C2-N4-C5 -177°; C2-N4-C5-C6 -84°; C8-C9-N10-H24 170°; N4 on C5 equatorial; N10 on C9 equatorial   3.34
5          C1-C2-N4-C5 17°; C2-N4-C5-C6 -167°; C8-C9-N10-H24 176°; N4 on C5 equatorial; N10 on C9 equatorial    4.05

### CN(C)Cc1ccccc1[Si](C)(C)CO

conformer  shape                                                                                                                                   ΔE (kcal/mol)
1          C1-N2-C4-C5 -63°; N2-C4-C5-C6 113°; C9-C10-Si11-C12 143°; C10-Si11-C14-O15 -77°; Si11-C14-O15-H36 28°; hydrogen bond O15-H···N2 1.85 Å  0.00
2          C1-N2-C4-C5 177°; N2-C4-C5-C6 123°; C9-C10-Si11-C12 144°; C10-Si11-C14-O15 48°; Si11-C14-O15-H36 -51°                                   3.42
3          C1-N2-C4-C5 63°; N2-C4-C5-C6 -128°; C9-C10-Si11-C12 92°; C10-Si11-C14-O15 -175°; Si11-C14-O15-H36 -178°                                 3.74
4          C1-N2-C4-C5 -62°; N2-C4-C5-C6 125°; C9-C10-Si11-C12 23°; C10-Si11-C14-O15 68°; Si11-C14-O15-H36 57°                                     4.68
5          C1-N2-C4-C5 -68°; N2-C4-C5-C6 -45°; C9-C10-Si11-C12 -2°; C10-Si11-C14-O15 179°; Si11-C14-O15-H36 -178°                                  5.35

### C[Si](C)(C)[C@@]1(S(N)(=O)=O)Cc2c(O)n[nH]c2N1

conformer  shape                                                                                                            ΔE (kcal/mol)
1          C1-Si2-C5-S6 -73°; Si2-C5-S6-N7 167°; C5-S6-N7-H27 -67°; C11-C12-O13-H31 -180°; hydrogen bond N17-H···O8 2.27 Å  0.00
2          C1-Si2-C5-S6 -57°; Si2-C5-S6-N7 -177°; C5-S6-N7-H27 -135°; C11-C12-O13-H31 179°                                  0.95
3          C1-Si2-C5-S6 -71°; Si2-C5-S6-N7 -75°; C5-S6-N7-H27 97°; C11-C12-O13-H31 -179°                                    2.68
4          C1-Si2-C5-S6 -177°; Si2-C5-S6-N7 66°; C5-S6-N7-H27 -110°; C11-C12-O13-H31 -179°                                  3.48
5          C1-Si2-C5-S6 175°; Si2-C5-S6-N7 173°; C5-S6-N7-H27 120°; C11-C12-O13-H31 3°                                      4.73

### NC(=O)C(=O)O

conformer  shape                                                                           ΔE (kcal/mol)
1          H7-N1-C2-O3 0°; N1-C2-C4-O5 0°; C2-C4-O6-H9 0°; hydrogen bond O6-H···O3 2.00 Å  0.00
2          H7-N1-C2-O3 -1°; N1-C2-C4-O5 0°; C2-C4-O6-H9 180°                               4.22
3          H7-N1-C2-O3 -180°; N1-C2-C4-O5 180°; C2-C4-O6-H9 -180°                          6.62

### CSC1(N(C)c2ccc(N(C)C(C)(C)C)c(S)c2)SCCS1

conformer  shape                                                                                        ΔE (kcal/mol)
1          C1-S2-C3-N4 53°; S2-C3-N4-C5 61°; C3-N4-C6-C7 104°; C8-C9-N10-C11 59°; C9-N10-C12-C13 -157°  0.00
2          C1-S2-C3-N4 173°; S2-C3-N4-C5 52°; C3-N4-C6-C7 97°; C8-C9-N10-C11 59°; C9-N10-C12-C13 -40°   1.71
3          C1-S2-C3-N4 84°; S2-C3-N4-C5 178°; C3-N4-C6-C7 -82°; C8-C9-N10-C11 59°; C9-N10-C12-C13 -42°  2.19